Relaxed molecules: computed positions (Å); atoms in the order of the SMILES, hydrogens last

# C=CC(=O)C(=O)CC#N

atom,x (Å),y (Å),z (Å)
C1,2.885,-0.879,-0.176
C2,1.596,-0.994,0.153
C3,0.649,0.084,-0.183
O4,0.939,1.110,-0.764
C5,-0.811,-0.127,0.243
O6,-1.155,-1.122,0.826
C7,-1.743,1.011,-0.131
C8,-3.118,0.757,0.279
N9,-4.212,0.568,0.598
H10,3.239,0.005,-0.689
H11,3.596,-1.657,0.060
H12,1.201,-1.858,0.666
H13,-1.691,1.173,-1.208
H14,-1.375,1.930,0.327

Double bonds: C1=C2, C3=O4, C5=O6
Triple bond: C8#N9

Angles: C1–C2–C3 120°, C2–C3–O4 125°, C2–C3–C5 117°, O4–C3–C5 118°, C3–C5–O6 121°, C3–C5–C7 114°, O6–C5–C7 124°, C5–C7–C8 112°, C7–C8–N9 179°

# FC(F)(F)/N=C\C=C/Cl

atom,x (Å),y (Å),z (Å)
F1,-1.514,-0.902,1.453
C2,-0.628,-1.709,0.853
F3,0.526,-1.606,1.530
F4,-1.062,-2.951,1.003
N5,-0.476,-1.421,-0.527
C6,-0.061,-0.260,-0.872
C7,0.301,0.866,-0.023
C8,0.731,2.039,-0.503
Cl9,0.928,2.404,-2.169
H10,0.032,-0.100,-1.941
H11,0.227,0.776,1.050
H12,0.993,2.861,0.145

Double bonds: N5=C6, C7=C8

Angles: F1–C2–F3 107°, F1–C2–F4 107°, F1–C2–N5 113°, F3–C2–F4 107°, F3–C2–N5 113°, F4–C2–N5 110°, C2–N5–C6 119°, N5–C6–C7 129°, C6–C7–C8 123°, C7–C8–Cl9 125°